Enthalpies of homolysis (calculated, gas phase, 298.15 K, some bonds left out, from a machine-learned potential, ±2 kJ/mol)

**COCC(C)OO**

bond  radicals formed      enthalpy of homolysis (kJ/mol)
C-O   [CH3] + CC(C[O])OO   351.5
C-O   C[O] + [CH2]C(C)OO   364.8
C-O   C[CH]COC + [O]O      303.9
O-O   COCC(C)[O] + [OH]    189.3
C-H   [CH2]OCC(C)OO + [H]  407.0
C-H   CO[CH]C(C)OO + [H]   402.4
C-H   [CH2]C(COC)OO + [H]  430.0
O-H   COCC(C)O[O] + [H]    361.6

**COCCC(=O)Cc1ccc(C)cc1**

bond  radicals formed                   enthalpy of homolysis (kJ/mol)
C-O   [CH3] + Cc1ccc(CC(=O)CC[O])cc1    353.0
C-O   C[O] + [CH2]CC(=O)Cc1ccc(C)cc1    359.0
C-C   [CH2]OC + [CH2]C(=O)Cc1ccc(C)cc1  340.3
C-C   [CH2]COC + Cc1ccc(C[C]=O)cc1      356.6
C-C   COCC[C]=O + [CH2]c1ccc(C)cc1      301.7
C-C   [CH2]C(=O)CCOC + Cc1cc[c]cc1      407.7
C-C   COCCC(=O)Cc1cc[c]cc1 + [CH3]      432.6
C-H   [CH2]OCCC(=O)Cc1ccc(C)cc1 + [H]   404.7
C-H   CO[CH]CC(=O)Cc1ccc(C)cc1 + [H]    395.5
C-H   COC[CH]C(=O)Cc1ccc(C)cc1 + [H]    391.4
C-H   COCCC(=O)[CH]c1ccc(C)cc1 + [H]    353.4
C-H   COCCC(=O)Cc1[c]cc(C)cc1 + [H]     471.3
C-H   COCCC(=O)Cc1c[c]c(C)cc1 + [H]     470.4
C-H   [CH2]c1ccc(CC(=O)CCOC)cc1 + [H]   373.8

**CS(=O)(=O)C1CCC(CN)CC1N**

bond  radicals formed                       enthalpy of homolysis (kJ/mol)
C-S   [CH3] + NCC1CCC([S](=O)=O)C(N)C1      294.5
C-S   C[S](=O)=O + NCC1CC[CH]C(N)C1         305.5
C-C   CS(=O)(=O)C1CC[CH]CC1N + [CH2]N       338.3
C-N   [CH2]C1CCC(S(C)(=O)=O)C(N)C1 + [NH2]  356.4
C-N   CS(=O)(=O)C1[CH]CC(CN)CC1 + [NH2]     364.5
C-H   [CH2]S(=O)(=O)C1CCC(CN)CC1N + [H]     433.7
C-H   CS(=O)(=O)[C]1CCC(CN)CC1N + [H]       408.0
C-H   CS(=O)(=O)C1[CH]CC(CN)CC1N + [H]      413.6
C-H   CS(=O)(=O)C1C[CH]C(CN)CC1N + [H]      416.2
C-H   CS(=O)(=O)C1CC[C](CN)CC1N + [H]       405.1
C-H   CS(=O)(=O)C1CCC([CH]N)CC1N + [H]      385.2
N-H   CS(=O)(=O)C1CCC(C[NH])CC1N + [H]      416.7
C-H   CS(=O)(=O)C1CCC(CN)[CH]C1N + [H]      417.3
C-H   CS(=O)(=O)C1CCC(CN)C[C]1N + [H]       373.3
N-H   CS(=O)(=O)C1CCC(CN)CC1[NH] + [H]      420.2

**CC(=O)Oc1ccc2nc[nH]c2c1**

bond  radicals formed                    enthalpy of homolysis (kJ/mol)
C-C   [CH3] + O=[C]Oc1ccc2nc[nH]c2c1     389.4
C-O   C[C]=O + [O]c1ccc2nc[nH]c2c1       305.8
C-O   CC([O])=O + [c]1ccc2nc[nH]c2c1     418.0
C-H   [CH2]C(=O)Oc1ccc2nc[nH]c2c1 + [H]  411.9
C-H   CC(=O)Oc1[c]cc2nc[nH]c2c1 + [H]    481.1
C-H   CC(=O)Oc1c[c]c2nc[nH]c2c1 + [H]    480.5
C-H   CC(=O)Oc1ccc2n[c][nH]c2c1 + [H]    484.7
N-H   CC(=O)Oc1ccc2c(c1)[N]C=N2 + [H]    421.2
C-H   CC(=O)Oc1[c]c2[nH]cnc2cc1 + [H]    475.5

**CN(C)c1c[nH]c(OC(F)(F)F)c1CNc1nnc[nH]1**

bond  radicals formed                                   enthalpy of homolysis (kJ/mol)
C-N   [CH3] + C[N]c1c[nH]c(OC(F)(F)F)c1CNc1nnc[nH]1     270.9
C-N   C[N]C + FC(F)(F)Oc1[nH]c[c]c1CNc1nnc[nH]1         430.2
C-O   CN(C)c1c[nH][c]c1CNc1nnc[nH]1 + [O]C(F)(F)F       480.6
C-O   CN(C)c1c[nH]c([O])c1CNc1nnc[nH]1 + F[C](F)F       257.1
C-F   CN(C)c1c[nH]c(O[C](F)F)c1CNc1nnc[nH]1 + [F]       538.3
C-C   CN(C)c1[c]c(OC(F)(F)F)[nH]c1 + [CH2]Nc1nnc[nH]1   448.3
C-N   [CH2]c1c(N(C)C)c[nH]c1OC(F)(F)F + [NH]c1nnc[nH]1  262.8
C-N   CN(C)c1c[nH]c(OC(F)(F)F)c1C[NH] + [c]1nnc[nH]1    469.9
C-H   [CH2]N(C)c1c[nH]c(OC(F)(F)F)c1CNc1nnc[nH]1 + [H]  396.4
C-H   CN(C)c1[c][nH]c(OC(F)(F)F)c1CNc1nnc[nH]1 + [H]    476.8
N-H   CN(C)C1=C[N]C(OC(F)(F)F)=C1CNc1nnc[nH]1 + [H]     334.6
C-H   CN(C)c1c[nH]c(OC(F)(F)F)c1[CH]Nc1nnc[nH]1 + [H]   355.0
N-H   CN(C)c1c[nH]c(OC(F)(F)F)c1C[N]c1nnc[nH]1 + [H]    369.2
C-H   CN(C)c1c[nH]c(OC(F)(F)F)c1CNc1nn[c][nH]1 + [H]    490.2
N-H   CN(C)c1c[nH]c(OC(F)(F)F)c1CNC1=NN=C[N]1 + [H]     352.4

**C=CC1CC1C1CC1**

bond  radicals formed         enthalpy of homolysis (kJ/mol)
C-C   [CH]=C + [CH]1CC1C1CC1  457.6
C-C   C=CC1[CH]C1 + [CH]1CC1  444.0
C-H   [CH]=CC1CC1C1CC1 + [H]  467.8
C-H   C=[C]C1CC1C1CC1 + [H]   444.7
C-H   C=C[C]1CC1C1CC1 + [H]   394.0
C-H   C=CC1[CH]C1C1CC1 + [H]  453.1
C-H   C=CC1C[C]1C1CC1 + [H]   437.1
C-H   C=CC1CC1[C]1CC1 + [H]   433.5
C-H   C=CC1CC1C1[CH]C1 + [H]  453.9

**N=CC=CF**

bond  radicals formed   enthalpy of homolysis (kJ/mol)
C-C   [CH]=N + [CH]=CF  444.6
C-F   [CH]=CC=N + [F]   518.9
N-H   [N]=CC=CF + [H]   382.5
C-H   N=[C]C=CF + [H]   402.6
C-H   N=C[C]=CF + [H]   480.3
C-H   N=CC=[C]F + [H]   471.6

**C=Cc1cccc(CCC2CC2)c1**

bond  radicals formed                  enthalpy of homolysis (kJ/mol)
C-C   [CH]=C + [c]1cccc(CCC2CC2)c1     484.5
C-C   C=Cc1c[c]ccc1 + [CH2]CC1CC1      431.8
C-C   [CH2]c1cccc(C=C)c1 + [CH2]C1CC1  313.5
C-C   [CH2]Cc1cccc(C=C)c1 + [CH]1CC1   415.4
C-H   [CH]=Cc1cccc(CCC2CC2)c1 + [H]    464.7
C-H   C=[C]c1cccc(CCC2CC2)c1 + [H]     432.1
C-H   C=Cc1[c]ccc(CCC2CC2)c1 + [H]     470.6
C-H   C=Cc1c[c]cc(CCC2CC2)c1 + [H]     470.7
C-H   C=Cc1cc[c]c(CCC2CC2)c1 + [H]     471.9
C-H   C=Cc1cccc([CH]CC2CC2)c1 + [H]    370.7
C-H   C=Cc1cccc(C[CH]C2CC2)c1 + [H]    408.2
C-H   C=Cc1cccc(CC[C]2CC2)c1 + [H]     444.3
C-H   C=Cc1cccc(CCC2[CH]C2)c1 + [H]    455.2
C-H   C=Cc1[c]c(CCC2CC2)ccc1 + [H]     469.2